Relaxed molecules: calculated positions (Å); atoms in the order of the SMILES, hydrogens last

## CN(/C=C/c1cccs1)COC(F)(F)F

Double bond: C3=C4
Aromatic bonds: C5:C6, C5:S9, C6:C7, C7:C8, C8:S9

Angles: C1–N2–C3 118°, C1–N2–C10 117°, C3–N2–C10 117°, N2–C3–C4 126°, C3–C4–C5 125°, C4–C5–C6 126°, C4–C5–S9 123°, C6–C5–S9 111°, C5–C6–C7 113°, C6–C7–C8 113°, C7–C8–S9 111°, C5–S9–C8 92°, N2–C10–O11 110°, C10–O11–C12 115°, O11–C12–F13 113°, O11–C12–F14 112°, O11–C12–F15 109°, F13–C12–F14 106°, F13–C12–F15 108°, F14–C12–F15 108°

C3=C4 E: N2 and C5 on opposite sides

| atom | x (Å) | y (Å) | z (Å) |
| --- | --- | --- | --- |
| C1 | -2.31 | -0.87 | 0.04 |
| N2 | -1.56 | 0.35 | 0.21 |
| C3 | -0.21 | 0.24 | 0.51 |
| C4 | 0.45 | -0.89 | 0.80 |
| C5 | 1.85 | -0.95 | 1.19 |
| C6 | 2.60 | -2.09 | 1.37 |
| C7 | 3.94 | -1.82 | 1.74 |
| C8 | 4.20 | -0.48 | 1.85 |
| S9 | 2.80 | 0.46 | 1.50 |
| C10 | -1.94 | 1.44 | -0.58 |
| O11 | -1.59 | 1.18 | -1.98 |
| C12 | -2.01 | 2.09 | -2.85 |
| F13 | -1.54 | 3.32 | -2.58 |
| F14 | -3.35 | 2.20 | -2.87 |
| F15 | -1.61 | 1.75 | -4.06 |
| H16 | -3.35 | -0.62 | -0.17 |
| H17 | -1.93 | -1.48 | -0.79 |
| H18 | -2.27 | -1.46 | 0.95 |
| H19 | 0.31 | 1.20 | 0.54 |
| H20 | -0.05 | -1.85 | 0.74 |
| H21 | 2.19 | -3.08 | 1.23 |
| H22 | 4.69 | -2.58 | 1.92 |
| H23 | 5.12 | 0.01 | 2.11 |
| H24 | -3.02 | 1.59 | -0.53 |
| H25 | -1.41 | 2.34 | -0.27 |

## O=C(O)C/C=C\[C@H]1C[C@@H]1Cl

Double bonds: O1=C2, C5=C6

Angles: O1–C2–O3 123°, O1–C2–C4 126°, O3–C2–C4 111°, C2–C4–C5 113°, C4–C5–C6 125°, C5–C6–C7 124°, C6–C7–C8 120°, C6–C7–C9 120°, C8–C7–C9 59°, C7–C8–C9 60°, C7–C9–C8 60°, C7–C9–Cl10 119°, C8–C9–Cl10 120°

C5=C6 Z: C4 and C7 on the same side

| atom | x (Å) | y (Å) | z (Å) |
| --- | --- | --- | --- |
| O1 | 1.31 | -1.15 | -1.67 |
| C2 | 1.59 | -1.50 | -0.55 |
| O3 | 2.15 | -2.69 | -0.27 |
| C4 | 1.34 | -0.70 | 0.71 |
| C5 | 1.33 | 0.78 | 0.47 |
| C6 | 0.23 | 1.54 | 0.43 |
| C7 | -1.16 | 1.02 | 0.56 |
| C8 | -2.19 | 1.35 | -0.48 |
| C9 | -1.65 | -0.03 | -0.39 |
| Cl10 | -2.67 | -1.32 | 0.23 |
| H11 | 2.22 | -3.16 | -1.12 |
| H12 | 2.10 | -0.97 | 1.44 |
| H13 | 0.39 | -1.04 | 1.10 |
| H14 | 2.29 | 1.26 | 0.33 |
| H15 | 0.34 | 2.60 | 0.28 |
| H16 | -1.55 | 0.94 | 1.57 |
| H17 | -3.21 | 1.51 | -0.15 |
| H18 | -1.88 | 1.94 | -1.34 |
| H19 | -0.97 | -0.38 | -1.15 |

## COC(=O)CC(O)(O)SC

Double bond: C3=O4

Angles: C1–O2–C3 114°, O2–C3–O4 123°, O2–C3–C5 112°, O4–C3–C5 125°, C3–C5–C6 111°, C5–C6–O7 113°, C5–C6–O8 106°, C5–C6–S9 112°, O7–C6–O8 112°, O7–C6–S9 108°, O8–C6–S9 107°, C6–S9–C10 101°

| atom | x (Å) | y (Å) | z (Å) |
| --- | --- | --- | --- |
| C1 | 1.16 | -2.15 | 2.71 |
| O2 | 1.37 | -1.45 | 1.48 |
| C3 | 0.33 | -0.72 | 1.08 |
| O4 | -0.70 | -0.64 | 1.70 |
| C5 | 0.62 | 0.01 | -0.21 |
| C6 | -0.61 | 0.07 | -1.10 |
| O7 | -1.70 | 0.66 | -0.47 |
| O8 | -0.87 | -1.25 | -1.48 |
| S9 | -0.28 | 1.00 | -2.64 |
| C10 | -0.40 | 2.70 | -2.04 |
| H11 | 0.34 | -2.85 | 2.61 |
| H12 | 2.09 | -2.67 | 2.91 |
| H13 | 0.94 | -1.45 | 3.51 |
| H14 | 1.43 | -0.47 | -0.74 |
| H15 | 0.93 | 1.03 | 0.05 |
| H16 | -1.72 | 0.29 | 0.43 |
| H17 | -1.69 | -1.24 | -1.98 |
| H18 | -0.21 | 3.34 | -2.90 |
| H19 | 0.36 | 2.90 | -1.28 |
| H20 | -1.39 | 2.89 | -1.64 |

## NC[C@H](c1ccccc1)c1ccc(F)cc1

Aromatic bonds: C4:C5, C4:C9, C5:C6, C6:C7, C7:C8, C8:C9, C10:C11, C10:C16, C11:C12, C12:C13, C13:C15, C15:C16

Angles: N1–C2–C3 110°, C2–C3–C4 114°, C2–C3–C10 110°, C4–C3–C10 111°, C3–C4–C5 118°, C3–C4–C9 123°, C5–C4–C9 118°, C4–C5–C6 121°, C5–C6–C7 120°, C6–C7–C8 120°, C7–C8–C9 120°, C4–C9–C8 121°, C3–C10–C11 120°, C3–C10–C16 121°, C11–C10–C16 119°, C10–C11–C12 121°, C11–C12–C13 118°, C12–C13–F14 119°, C12–C13–C15 122°, F14–C13–C15 119°, C13–C15–C16 118°, C10–C16–C15 121°

C3 [C@H]: H21, C4, C10 anticlockwise seen from C2

| atom | x (Å) | y (Å) | z (Å) |
| --- | --- | --- | --- |
| N1 | -2.99 | -0.65 | 0.84 |
| C2 | -2.08 | -0.67 | -0.30 |
| C3 | -0.96 | 0.35 | -0.09 |
| C4 | -0.08 | 0.56 | -1.30 |
| C5 | 0.79 | 1.66 | -1.31 |
| C6 | 1.63 | 1.89 | -2.39 |
| C7 | 1.62 | 1.04 | -3.48 |
| C8 | 0.76 | -0.05 | -3.49 |
| C9 | -0.09 | -0.28 | -2.41 |
| C10 | -0.13 | -0.03 | 1.13 |
| C11 | -0.38 | 0.56 | 2.36 |
| C12 | 0.34 | 0.19 | 3.49 |
| C13 | 1.31 | -0.79 | 3.36 |
| F14 | 2.02 | -1.15 | 4.45 |
| C15 | 1.58 | -1.40 | 2.15 |
| C16 | 0.85 | -1.01 | 1.04 |
| H17 | -2.51 | -0.97 | 1.67 |
| H18 | -3.76 | -1.28 | 0.68 |
| H19 | -2.65 | -0.39 | -1.19 |
| H20 | -1.64 | -1.65 | -0.49 |
| H21 | -1.45 | 1.30 | 0.14 |
| H22 | 0.81 | 2.32 | -0.45 |
| H23 | 2.30 | 2.75 | -2.37 |
| H24 | 2.28 | 1.22 | -4.32 |
| H25 | 0.74 | -0.72 | -4.34 |
| H26 | -0.75 | -1.14 | -2.44 |
| H27 | -1.14 | 1.32 | 2.45 |
| H28 | 0.17 | 0.64 | 4.46 |
| H29 | 2.35 | -2.15 | 2.09 |
| H30 | 1.07 | -1.47 | 0.08 |